Vibrations of C=C[C@@H](N)S/C=C/CO, C6H11NOS (computed, gas phase, harmonic):

Harmonic vibrations (cm^-1): 36, 52, 82, 106, 132, 183, 263, 280, 300, 313, 331, 388, 411, 491, 537, 638, 749, 800, 838, 884, 909, 951, 957, 983, 1022, 1046, 1060, 1116, 1145, 1193, 1206, 1253, 1271, 1309, 1325, 1363, 1408, 1421, 1455, 1512, 1660, 1663, 1692, 3017, 3046, 3092, 3117, 3158, 3164, 3173, 3254, 3498, 3588, 3837
Zero-point energy: 4.505 eV
Entropy at 298.15 K (vibrations below 60 cm^-1 counted as 60): 439.4 J/(mol K)
Rotational constants (GHz): 3.901, 0.514, 0.474